Calculated geometry (gas phase, Å, at the energy minimum):

**C=CCC(=O)C(=O)CCF, C7H9FO2**

Rotational constants (GHz): 2.424, 0.650, 0.573

19
C=CCC(=O)C(=O)CCF C7H9FO2
C -2.39 1.82 0.44
C 1.53 -1.87 -0.73
H 0.70 -2.88 -2.38
H 2.94 -0.78 0.47
C 2.03 -0.60 -0.10
C -1.36 0.95 1.12
H -2.76 1.36 -0.48
C 0.98 -0.11 0.86
H 1.06 -1.08 -2.62
C -0.16 0.73 0.25
O 0.96 -0.36 2.04
H -1.99 2.80 0.20
H 1.52 -2.75 -0.10
O -0.05 1.19 -0.86
H -1.78 -0.02 1.39
H 2.21 0.15 -0.87
H -1.04 1.40 2.06
C 1.07 -1.95 -1.98
F -3.47 1.99 1.29

**C=CCC(=O)C(=O)CCOC, C8H12O3**

Rotational constants (GHz): 1.347, 0.816, 0.621

23
C=CCC(=O)C(=O)CCOC C8H12O3
H 1.01 2.19 -2.27
H -1.48 -1.10 -0.58
O -0.32 1.76 0.12
H -0.67 -2.27 -1.59
H -2.42 -2.18 1.38
C 1.34 1.47 -1.53
H 0.31 -3.34 0.59
H 2.41 1.31 -1.65
H -1.73 1.88 1.56
H 1.32 3.02 -0.01
C -0.60 -1.76 -0.63
C 0.61 0.18 -1.81
C -0.66 2.04 1.46
C 1.07 1.96 -0.12
C -1.53 -2.81 1.43
O 1.60 -1.01 -0.00
C 0.62 -0.88 -0.71
O 0.06 -0.06 -2.85
H 1.65 1.38 0.61
H -0.12 1.38 2.15
C -0.57 -2.71 0.52
H -0.43 3.08 1.71
H -1.47 -3.52 2.24